Geometry, calculated (gas phase, Å, at the energy minimum)

15
C5H6ClNO2
C 0.526 -1.603 0.495
H -2.420 1.210 -0.258
C -0.929 0.340 0.953
C 0.810 0.699 -0.650
C -0.556 1.076 -1.226
O -0.813 1.463 -2.332
H 1.145 0.222 1.453
N -1.454 0.934 -0.184
Cl 1.819 -0.118 -1.844
O -1.531 0.156 1.977
H 1.314 1.634 -0.411
H -0.103 -1.932 -0.331
C 0.498 -0.083 0.634
H 1.538 -1.948 0.308
H 0.157 -2.050 1.415
SMILES: C[C@@H]1C(=O)NC(=O)[C@@H]1Cl

15
C5H6ClNO2
H 0.802 -1.160 0.798
H -0.255 -2.317 -1.123
O 1.494 2.632 -0.285
C 0.837 1.662 -0.029
C -0.839 -1.633 -0.511
H -1.557 -1.122 -1.151
C 0.825 0.315 -0.752
H -0.378 2.346 1.548
C 0.072 -0.635 0.176
N -0.116 1.563 0.969
O -1.560 0.020 1.877
Cl 2.454 -0.220 -1.172
H -1.393 -2.207 0.228
H 0.286 0.454 -1.689
C -0.671 0.301 1.117
SMILES: C[C@@H]1C(=O)NC(=O)[C@H]1Cl

26
C11H11NO3
C 1.075 -2.356 0.281
O -3.146 -0.349 1.694
C 0.648 1.805 1.073
H 1.418 1.165 0.650
H 0.081 0.093 -1.861
C 2.247 -2.512 -1.822
C -2.477 0.521 1.210
H 1.721 -1.037 -3.284
C 1.544 -1.412 -2.287
H -0.408 2.094 -0.783
C 0.372 -1.250 -0.195
H 2.974 -3.001 -2.454
O -1.635 3.874 0.876
C -1.305 0.366 0.239
H 1.012 2.829 1.102
N -2.652 1.881 1.397
H 0.869 -2.708 1.282
C -0.621 1.746 0.227
H 0.451 1.473 2.091
H -3.408 2.261 1.943
O -0.520 -0.704 0.686
H 2.548 -3.837 -0.155
C 0.606 -0.769 -1.479
C -1.662 2.671 0.836
C 2.008 -2.980 -0.530
H -1.741 0.137 -0.739
SMILES: C[C@@H]1C(=O)NC(=O)[C@@H]1Oc1ccccc1

23
C7H12NO2P
H 0.630 0.742 -3.170
O -1.482 -2.913 0.189
C -0.822 -1.919 0.357
C 1.090 -0.620 0.638
C -2.136 -0.412 1.842
H -0.008 1.032 1.422
N 0.559 -1.884 0.433
H 1.440 -0.286 -1.978
C -0.053 0.365 0.561
O 2.263 -0.395 0.811
C -1.326 -0.500 0.554
H 1.840 2.876 -1.612
H -1.974 -0.259 -0.292
H -0.284 -0.519 -2.355
H 1.550 2.998 0.122
P 0.019 1.456 -0.952
C 1.626 2.300 -0.712
H 1.131 -2.712 0.395
H -2.972 -1.107 1.812
H -1.513 -0.657 2.704
H -2.521 0.597 1.974
C 0.506 0.220 -2.222
H 2.438 1.601 -0.519
SMILES: C[C@@H]1C(=O)NC(=O)[C@H]1P(C)C

20
C6H9NO3S
C 0.378 -0.181 -0.122
S -0.242 -1.899 0.002
H 1.077 -2.041 1.990
N -0.643 1.401 1.249
H -0.712 2.057 -2.570
C 0.381 0.483 1.245
C 0.032 1.434 -2.080
C -0.619 0.624 -0.965
H 0.816 2.080 -1.684
O -1.482 -1.823 0.806
O -2.193 2.318 -0.180
C -1.292 1.551 0.034
H 0.475 0.770 -2.820
H 0.765 -3.623 1.204
O 1.127 0.259 2.166
H -0.888 1.935 2.068
H 1.994 -2.522 0.527
C 1.041 -2.582 1.049
H -1.398 -0.016 -1.382
H 1.384 -0.222 -0.537
SMILES: C[C@@H]1C(=O)NC(=O)[C@H]1[S@@](C)=O

17
C5H6N2O4
O -2.543 -0.284 -1.545
C -0.300 1.463 0.458
H 0.131 -0.863 -1.841
N -1.538 1.232 -0.127
H -2.350 1.792 0.079
C 0.687 0.482 -0.161
N -0.331 -1.783 -0.035
H 2.228 0.806 1.281
O -0.992 -1.693 0.989
C 1.715 -0.038 0.828
O 0.279 -2.767 -0.409
H 2.445 -0.669 0.327
H 1.242 -0.611 1.624
C -0.212 -0.543 -0.865
H 1.198 1.046 -0.946
C -1.596 0.112 -0.924
O -0.064 2.318 1.267
SMILES: C[C@@H]1C(=O)NC(=O)[C@@H]1[N+](=O)[O-]